Computed isomers (gas phase, 298.15 K, ±0.2 kcal/mol)

**C5H7FO**

isomer          enthalpy above the lowest of these (kcal/mol)
O/C(=C\F)C1CC1  0.0
O/C(=C/F)C1CC1  3.8

**C18H20N4**

isomer                                         enthalpy above the lowest of these (kcal/mol)
CN[C@@H]1C[C@@H](Cc2cc3cnccc3cn2)Cc2[nH]ccc21  0.0
CN[C@@H]1C[C@H](Cc2cc3cnccc3cn2)Cc2[nH]ccc21   0.6